**Calculated geometry and vibrations (gas phase, Å, at the energy minimum)**

**C1CSCS[C@@H](C[C@@H]2CC[C@@]34CCCC[C@@H]3NCOCC[C@H]4N2)C1, C19H34N2OS2**

Vibrational wavenumbers, cm⁻¹: 19, 28, 36, 72, 92, 96, 113, 143, 150, 160, 186, 197, 212, 225, 243, 267, 269, 291, 299, 310, 315, 326, 347, 360, 368, 394, 416, 422, 442, 461, 476, 482, 504, 521, 547, 562, 584, 594, 629, 666, 678, 687, 724, 746, 776, 786, 806, 811, 823, 833, 852, 858, 869, 884, 896, 906, 920, 932, 951, 966, 978, 989, 1010, 1019, 1035, 1042, 1056, 1063, 1066, 1075, 1087, 1093, 1102, 1112, 1118, 1129, 1139, 1144, 1147, 1155, 1164, 1172, 1174, 1178, 1206, 1213, 1224, 1231, 1237, 1243, 1266, 1274, 1276, 1287, 1293, 1300, 1308, 1315, 1326, 1333, 1340, 1346, 1351, 1357, 1360, 1364, 1372, 1383, 1390, 1392, 1393, 1397, 1397, 1407, 1408, 1412, 1417, 1431, 1455, 1472, 1476, 1478, 1483, 1485, 1486, 1490, 1492, 1497, 1499, 1502, 1502, 1508, 1515, 1530, 2959, 2976, 3004, 3007, 3009, 3011, 3011, 3016, 3016, 3021, 3025, 3027, 3029, 3038, 3048, 3052, 3054, 3057, 3058, 3066, 3068, 3072, 3073, 3075, 3079, 3084, 3084, 3086, 3090, 3101, 3105, 3127, 3498, 3557
Zero-point energy: 1372.6 kJ/mol
Entropy at 298.15 K (vibrations below 60 cm^-1 counted as 60): 649.0 J/(mol K)
Rotational constants (GHz): 0.425, 0.094, 0.087

58
C1CSCS[C@@H](C[C@@H]2CC[C@@]34CCCC[C@@H]3NCOCC[C@H]4N2)C1
S -1.95 -1.06 3.39
H -3.41 -0.81 -3.44
C -1.09 0.71 5.90
N 0.21 0.03 -4.22
C -1.09 1.12 2.03
H 3.48 0.30 -1.29
C -0.64 -0.80 -5.04
H 0.04 -0.40 7.34
H -0.86 1.45 -2.42
C 3.21 0.16 -3.41
C 3.09 0.92 -2.10
H -1.81 1.72 -0.32
H -1.17 1.51 6.64
S 0.37 -1.67 5.34
C 0.65 -0.20 0.74
H 1.34 0.62 0.95
H 1.31 1.98 -2.63
C 0.68 0.10 -1.81
H -2.12 1.47 1.99
C 1.64 1.30 -1.83
C -2.39 -0.44 -3.45
C -0.86 0.39 3.35
H 2.00 -1.17 -0.63
N -0.91 1.27 -0.37
H -0.46 2.02 2.03
H 1.55 1.87 -0.90
H 0.87 0.54 -4.79
H -1.27 -3.07 4.47
C -1.30 -2.03 4.80
H -1.46 -0.50 0.68
H 3.71 1.82 -2.12
H -1.99 1.89 4.37
H 2.95 0.84 -4.24
H 0.28 -1.62 -3.00
H 4.25 -0.14 -3.60
H -0.14 -1.66 -5.48
C -0.76 0.64 -1.69
O -1.67 -1.36 -4.26
C 0.96 -0.83 -0.62
H -0.25 2.08 4.48
C 2.30 -1.06 -3.41
C 0.11 -0.13 6.29
H -2.75 -0.06 -1.40
C -1.06 1.35 4.52
H -1.98 -1.96 5.64
C -0.77 0.35 0.76
H -2.00 0.12 6.00
H -1.65 -1.38 -1.67
H 2.66 -1.77 -2.67
C -1.89 -0.37 -2.00
H -1.05 -0.17 -5.84
C 0.84 -0.69 -3.12
H 0.77 -0.95 1.52
H 0.16 0.00 3.37
H -2.38 0.56 -3.90
H 2.34 -1.57 -4.38
H 0.35 -1.73 -0.73
H 1.04 0.44 6.16

**C1CSCS[C@@H](C[C@@H]2CC[C@@]34CCCC[C@H]3NCOCC[C@@H]4N2)C1, C19H34N2OS2**

Vibrational wavenumbers, cm⁻¹: 23, 26, 33, 76, 78, 97, 117, 141, 157, 177, 188, 194, 212, 220, 227, 238, 251, 282, 290, 307, 323, 341, 350, 358, 391, 415, 421, 425, 443, 453, 463, 476, 506, 519, 528, 545, 572, 604, 654, 660, 682, 690, 698, 700, 786, 788, 802, 805, 817, 836, 855, 862, 874, 882, 892, 912, 922, 941, 947, 967, 976, 996, 1006, 1019, 1027, 1048, 1054, 1066, 1077, 1080, 1087, 1103, 1110, 1112, 1128, 1133, 1145, 1147, 1148, 1162, 1164, 1180, 1183, 1190, 1210, 1218, 1221, 1228, 1245, 1246, 1258, 1270, 1282, 1291, 1295, 1303, 1304, 1320, 1329, 1334, 1341, 1352, 1355, 1364, 1367, 1372, 1375, 1380, 1382, 1385, 1390, 1395, 1398, 1407, 1407, 1410, 1418, 1430, 1443, 1466, 1476, 1480, 1481, 1485, 1491, 1491, 1492, 1493, 1497, 1506, 1509, 1510, 1520, 1530, 2923, 3001, 3007, 3011, 3014, 3015, 3017, 3020, 3025, 3026, 3031, 3031, 3036, 3037, 3049, 3051, 3054, 3055, 3060, 3067, 3068, 3069, 3071, 3072, 3076, 3077, 3082, 3092, 3100, 3103, 3105, 3121, 3469, 3556
Zero-point energy: 1372.8 kJ/mol
Entropy at 298.15 K (vibrations below 60 cm^-1 counted as 60): 650.7 J/(mol K)
Rotational constants (GHz): 0.428, 0.091, 0.082

58
C1CSCS[C@@H](C[C@@H]2CC[C@@]34CCCC[C@H]3NCOCC[C@@H]4N2)C1
H -1.09 -1.02 -0.14
H -0.13 0.18 5.35
H -1.49 2.69 -0.55
C -0.99 0.89 0.54
C -1.21 0.53 3.56
S -3.93 -0.14 3.22
H 4.46 -0.56 -2.15
H -4.78 -2.08 4.27
N -0.41 -0.43 0.33
C -2.19 0.02 5.89
H -0.98 1.02 -4.03
H 0.75 0.81 -5.76
H -3.04 0.29 0.63
C -0.46 0.07 -4.12
N 3.04 0.95 -1.73
H 0.88 2.22 -1.04
H 3.12 -2.14 -1.73
C 4.09 0.06 -1.31
H 1.29 -2.10 0.67
O 3.71 -0.81 -0.27
H -3.09 -2.27 3.82
H 0.14 -1.57 -2.87
H -1.99 1.20 -1.34
C -2.23 -0.05 2.58
C 2.01 0.34 -2.57
H 4.91 0.66 -0.92
H -1.80 0.09 6.91
H -1.94 -1.08 2.34
C -1.04 -0.20 4.89
H -0.25 0.52 3.05
C 1.45 -1.79 -0.36
C -0.28 -0.57 -2.74
H 0.90 -2.50 -0.98
C 0.66 0.25 -1.84
H -1.09 -0.57 -4.74
H 3.44 1.77 -2.16
H -1.26 -0.70 -2.28
H -2.69 1.76 1.51
C 2.94 -1.93 -0.67
C 0.11 1.66 -1.58
C -3.81 -1.59 4.27
C -2.31 0.76 1.29
H 2.32 -0.69 -2.79
H -0.88 -1.26 4.73
H 2.87 1.03 -4.41
C 1.89 1.02 -3.93
C 0.89 0.28 -4.82
H -0.28 1.45 1.15
H -0.06 2.20 -2.51
H 1.51 0.27 0.11
H 1.31 -0.70 -5.06
H -2.71 0.95 5.67
H -1.47 1.57 3.75
S -3.40 -1.31 6.01
H 3.33 -2.79 -0.11
C 0.84 -0.39 -0.44
C -1.18 1.66 -0.77
H 1.59 2.07 -3.80